Calculated positions (Å) and forces (kcal/mol/Å, ±0.2), distorted molecules. Atoms in the order of the SMILES, hydrogens last

c1ccc(-c2ccccc2)cc1

Energy above the relaxed shape: 8.8 kcal/mol

atom  x (Å)   y (Å)   z (Å)   Fx (kcal/mol/Å)  Fy (kcal/mol/Å)  Fz (kcal/mol/Å)
C1    -0.184  -2.687  -2.302  36.5             -35.0            24.8
C2    0.648   -2.773  -1.191  6.2              -7.7             2.9
C3    0.718   -1.720  -0.288  0.5              -0.1             0.7
C4    -0.040  -0.562  -0.479  1.8              6.9              7.7
C5    0.037   0.560   0.482   0.8              -1.1             0.1
C6    0.020   1.884   0.035   -0.2             0.4              -0.3
C7    0.094   2.939   0.936   -0.2             -0.5             -0.6
C8    0.185   2.689   2.300   0.2              0.5              1.0
C9    0.203   1.375   2.757   -0.1             -0.5             -0.4
C10   0.130   0.320   1.855   0.1              1.3              0.7
C11   -0.872  -0.487  -1.599  16.1             29.9             45.3
C12   -0.879  -1.547  -2.417  -94.5            10.2             -124.2
H13   -0.240  -3.506  -3.005  -2.9             3.7              -1.3
H14   1.249   -3.657  -1.032  1.0              -0.2             1.3
H15   1.385   -1.784  0.561   -0.1             0.0              -0.2
H16   -0.028  2.086   -1.027  0.1              0.0              0.4
H17   0.089   3.956   0.571   0.0              0.4              -0.1
H18   0.242   3.510   3.001   0.0              -0.3             -0.2
H19   0.267   1.171   3.816   0.0              0.1              0.1
H20   0.123   -0.697  2.219   0.0              -0.7             0.1
H21   -1.483  0.393   -1.750  -0.4             -3.6             -3.4
H22   -1.601  -1.467  -3.358  34.9             -3.9             45.5

Bond to hydrogen, length, relaxed length, force on H away from its neighbour:
C1–H13 1.081 1.081 -1.8
C2–H14 1.081 1.081 0.9
C3–H15 1.082 1.082 -0.2
C6–H16 1.082 1.082 -0.4
C7–H17 1.081 1.081 0.4
C8–H18 1.081 1.081 -0.4
C9–H19 1.080 1.080 0.1
C10–H20 1.080 1.080 0.7
C11–H21 1.082 1.082 -2.2
C12–H22 1.189 1.081 -57.5

CC[C@](O)(OC)[S@](C)=O

Energy above the relaxed shape: 100.4 kcal/mol

atom  x (Å)   y (Å)   z (Å)   Fx (kcal/mol/Å)  Fy (kcal/mol/Å)  Fz (kcal/mol/Å)
C1    -1.594  -1.788  0.123   169.3            402.4            189.4
C2    -0.073  -1.435  -0.345  -52.7            -28.4            -58.6
C3    0.567   -0.188  0.261   -77.1            15.1             -105.2
O4    1.737   0.126   -0.280  60.2             -46.7            -0.6
O5    0.358   -0.227  1.557   13.1             -22.7            29.1
C6    1.129   0.720   2.172   55.6             -166.5           134.1
S7    -0.351  1.487   -0.216  -157.4           -96.4            -32.3
C8    -0.855  1.096   -2.047  100.7            54.2             31.7
O9    0.696   2.395   -0.345  126.5            103.6            -11.2
H10   -2.234  -0.844  -0.039  15.9             -36.7            -10.1
H11   -1.585  -1.749  1.240   -0.2             -17.8            -18.6
H12   -1.896  -2.503  -0.217  -138.3           -325.2           -157.1
H13   0.547   -2.295  -0.145  8.2              -4.4             11.4
H14   -0.164  -1.502  -1.524  15.0             21.5             51.6
H15   1.917   1.070   -0.397  -12.7            13.8             6.3
H16   2.163   0.672   2.008   29.2             -0.6             -22.0
H17   1.058   0.364   3.278   7.2              15.0             -32.4
H18   0.790   1.587   2.254   -72.0            175.8            -9.8
H19   0.099   0.691   -2.468  -21.9            6.1              3.2
H20   -1.609  0.451   -2.030  -70.2            -65.0            -2.5
H21   -1.128  2.033   -2.520  1.6              3.1              3.7

Bond to hydrogen, length, relaxed length, force on H away from its neighbour:
C1–H10 1.152 1.092 -37.5
C1–H11 1.118 1.086 -19.2
C1–H12 0.847 1.088 386.7
C2–H13 1.079 1.092 10.3
C2–H14 1.184 1.087 -53.7
O4–H15 0.968 0.982 10.3
C6–H16 1.048 1.088 32.3
C6–H17 1.164 1.085 -35.8
C6–H18 0.935 1.091 188.4
C8–H19 1.119 1.088 -22.1
C8–H20 0.992 1.087 95.5
C8–H21 1.085 1.088 0.7